Tautomeric equilibria, computed (gas phase, 298.15 K, ±0.5 kcal/mol)

{"tautomer_a": "O=C(O)C1CCCC(=CO)O1", "tautomer_b": "O=CC1CCCC(C(=O)O)O1", "delta_h_a_to_b_kcal_per_mol": -8.1, "delta_g_a_to_b_kcal_per_mol": -8.2}
{"tautomer_a": "O=CC1CCCC(=C(O)O)O1", "tautomer_b": "O=CC1CCCC(C(=O)O)O1", "delta_h_a_to_b_kcal_per_mol": -22.4, "delta_g_a_to_b_kcal_per_mol": -23.3}
{"tautomer_a": "OC=C1CCCC(=C(O)O)O1", "tautomer_b": "O=CC1CCCC(C(=O)O)O1", "delta_h_a_to_b_kcal_per_mol": -31.2, "delta_g_a_to_b_kcal_per_mol": -30.0}
{"tautomer_a": "N=C(O)C1CCC(O)=C(Cl)C1", "tautomer_b": "NC(=O)C1CCC(=O)C(Cl)C1", "delta_h_a_to_b_kcal_per_mol": -16.8, "delta_g_a_to_b_kcal_per_mol": -17.5}
{"tautomer_a": "NC(O)=C1CCC(=O)C(Cl)C1", "tautomer_b": "NC(=O)C1CCC(=O)C(Cl)C1", "delta_h_a_to_b_kcal_per_mol": -23.1, "delta_g_a_to_b_kcal_per_mol": -23.4}
{"tautomer_a": "NC(=O)C1CC=C(O)C(Cl)C1", "tautomer_b": "NC(=O)C1CCC(=O)C(Cl)C1", "delta_h_a_to_b_kcal_per_mol": -8.0, "delta_g_a_to_b_kcal_per_mol": -8.2}
{"tautomer_a": "NC(=O)C1CCC(O)=C(Cl)C1", "tautomer_b": "NC(=O)C1CCC(=O)C(Cl)C1", "delta_h_a_to_b_kcal_per_mol": -5.4, "delta_g_a_to_b_kcal_per_mol": -5.4}
{"tautomer_a": "Cc1cn[nH]c1B(O)O", "tautomer_b": "Cc1c[nH]nc1B(O)O", "delta_h_a_to_b_kcal_per_mol": -2.9, "delta_g_a_to_b_kcal_per_mol": -2.5}